# Enthalpies of isomers (calculated, gas phase, 298.15 K)

## C17H15N (±0.3 kcal/mol)

isomer: enthalpy above the lowest of these (kcal/mol)
Cc1ccc(-c2cccc(/C=C\CC#N)c2)cc1: 1.4
Cc1ccc(-c2cccc(/C=C/CC#N)c2)cc1: 0.0

## C6H12O2Si (±0.19 kcal/mol)

CC(=O)C[C@H](O)/C=C/[SiH3]: 0.0
CC(=O)C[C@H](O)/C=C\[SiH3]: 1.0

## C12H20N2O (±0.7 kcal/mol)

CC(C)(C)COc1cccc(CNN)c1: 20.0
O=C(N[C@H]1CCN[C@H]2CCC[C@H]21)C1CC1: 0.0

## C3H5NO2 (±0.16 kcal/mol)

O=C/C=N/CO: 0.0
O=C/C=N\CO: 6.0

## C18H26N6 (±0.3 kcal/mol)

C=C[C@H]1[C@H](C=C)[C@@H](N(C)c2cccc3nn[nH]c23)CCC[C@H]1NN: 2.7
C=C[C@H]1[C@H](C=C)[C@@H](NN)CCC[C@@H]1N(C)c1cccc2nn[nH]c12: 1.8
C=C[C@H]1[C@H](C=C)[C@H](N(C)c2cccc3nn[nH]c23)CCC[C@@H]1NN: 2.2
C=C[C@H]1[C@H](C=C)[C@H](N(C)c2cccc3nn[nH]c23)CCC[C@H]1NN: 0.0

## C12H12O (±0.2 kcal/mol)

C#CC/C=C/c1cccc(OC)c1: 0.0
C#CC/C=C\c1cccc(OC)c1: 1.2